## Enthalpies of isomers, calculated (isolated molecules, 298.15 K)

### C17H19P (±1.2 kJ/mol)

| isomer | relative enthalpy (kJ/mol) |
| --- | --- |
| Cc1ccc(/C=C/c2cccc(P(C)C)c2)cc1 | 0 |
| Cc1ccc(/C=C\c2cccc(P(C)C)c2)cc1 | 7 |

### C9H16Si (±0.8 kJ/mol)

| isomer | relative enthalpy (kJ/mol) |
| --- | --- |
| C=CC[C@H]1C=CCC[C@@H]1[SiH3] | 0 |
| C=CC[C@H]1C=CCC[C@H]1[SiH3] | 4 |

### C8H14S (±0.8 kJ/mol)

| isomer | relative enthalpy (kJ/mol) |
| --- | --- |
| C=C[C@@H]1CC[C@@H](S)CC1 | 0 |
| C=C[C@@H]1CC[C@H](S)CC1 | 5 |

### C8H15BN4O5S2 (±1.3 kJ/mol)

| isomer | relative enthalpy (kJ/mol) |
| --- | --- |
| NS(=O)(=O)[C@]1(CCc2ncn[nH]2)CS[C@H](CB(O)O)O1 | 0 |
| NS(=O)(=O)[C@]1(CCc2ncn[nH]2)CS[C@@H](CB(O)O)O1 | 1 |

### C14H13N5O3S (±4 kJ/mol)

| isomer | relative enthalpy (kJ/mol) |
| --- | --- |
| O=S(=O)(Nc1ncc[nH]1)c1cccc([C@H](O)c2cccnc2)n1 | 0 |
| CC(=O)Nc1ccc(NS(=O)(=O)c2c[nH]nn2)c2ccccc12 | 18 |
| O=C(CCOc1nnc2cccnc2n1)c1c(CO)c[nH]c1S | 101 |
| O=S(=O)(Nc1nccc2ccccc12)[C@H]1CNc2onnc2C1 | 109 |
| CS(=O)(=O)c1c(CO)cccc1/N=C/c1cnc2[nH]nnc2c1 | 132 |
| CN(c1cccnc1)c1ccccc1NS(=O)(=O)c1ncon1 | 176 |
| S[C@]1(CNCNc2cccc3cnncc23)Oc2ncoc2O1 | 299 |

### C5H5NO4 (±0.8 kJ/mol)

| isomer | relative enthalpy (kJ/mol) |
| --- | --- |
| O=C/C=N/OC(=O)CC=O | 0 |
| O=C/C=N\OC(=O)CC=O | 11 |

### C7H13BO4 (±0.9 kJ/mol)

| isomer | relative enthalpy (kJ/mol) |
| --- | --- |
| C=C[C@H](O/C=C\CCO)B(O)O | 0 |
| C=C[C@H](O/C=C/CCO)B(O)O | 1 |

### C13H24N4O3S (±1.3 kJ/mol)

| isomer | relative enthalpy (kJ/mol) |
| --- | --- |
| CCO[C@H]1CCC[C@H](S(N)(=O)=O)[C@H]1CCNc1cnc[nH]1 | 0 |
| CCO[C@H]1CCC[C@@H](S(N)(=O)=O)[C@@H]1CCNc1cnc[nH]1 | 2 |
| CCO[C@H]1CCC[C@H](S(N)(=O)=O)[C@@H]1CCNc1cnc[nH]1 | 10 |
| CCO[C@H]1CCC[C@@H](S(N)(=O)=O)[C@H]1CCNc1cnc[nH]1 | 20 |